**Conformers, calculated (isolated molecules, atoms numbered as in the SMILES, hydrogens last, from a machine-learned potential, ±0.4 kJ/mol)**

CC[C@@H]1CCCN(C(=O)N[C@@H]2C[C@@H](/C=C/c3ccccc3)CS2)C1

conformer,shape,relative energy (kJ/mol)
1,C1-C2-C3-C4 -59°; C6-N7-C8-O9 5°; N7-C8-N10-C11 -172°; C8-N10-C11-C12 -81°; C12-C13-C14-C15 127°,0.00
2,C1-C2-C3-C4 -171°; C6-N7-C8-O9 -173°; N7-C8-N10-C11 -172°; C8-N10-C11-C12 -88°; C12-C13-C14-C15 126°,0.37
3,C1-C2-C3-C4 -60°; C6-N7-C8-O9 -174°; N7-C8-N10-C11 -173°; C8-N10-C11-C12 -84°; C12-C13-C14-C15 127°,3.78
4,C1-C2-C3-C4 -59°; C6-N7-C8-O9 -175°; N7-C8-N10-C11 -170°; C8-N10-C11-C12 -172°; C12-C13-C14-C15 -117°,4.85

CC[C@@H]1CCCN(C(=O)N[C@@H]2C[C@H](/C=C/c3ccccc3)CS2)C1

conformer,shape,relative energy (kJ/mol)
1,C1-C2-C3-C4 -173°; C6-N7-C8-O9 154°; N7-C8-N10-C11 -172°; C8-N10-C11-C12 -80°; C12-C13-C14-C15 95°,0.00
2,C1-C2-C3-C4 60°; C6-N7-C8-O9 7°; N7-C8-N10-C11 168°; C8-N10-C11-C12 -62°; C12-C13-C14-C15 36°,2.83
3,C1-C2-C3-C4 -61°; C6-N7-C8-O9 3°; N7-C8-N10-C11 -169°; C8-N10-C11-C12 -157°; C12-C13-C14-C15 126°,10.34
4,C1-C2-C3-C4 -168°; C6-N7-C8-O9 3°; N7-C8-N10-C11 -175°; C8-N10-C11-C12 -80°; C12-C13-C14-C15 2°,12.40
5,C1-C2-C3-C4 -57°; C6-N7-C8-O9 0°; N7-C8-N10-C11 172°; C8-N10-C11-C12 -72°; C12-C13-C14-C15 -126°,15.72